## Geometry, calculated (gas phase, Å, at the energy minimum)

### N[C@H]1CN(CO)[C@H]2[C@@H]1CCC[C@@H]2/C=C\[C@@H]1CCSCNC1, C16H29N3OS

50
C16H29N3OS
N 2.4123 -0.9451 2.0425
C 1.1876 -1.5627 2.5567
C 0.2959 -0.4801 3.1685
N -0.6049 -0.0313 2.0884
C -0.6225 1.4008 1.9353
O -1.2435 2.0172 3.0383
C -0.2326 -0.7443 0.8559
C 0.3414 -2.0588 1.3855
C -0.7461 -3.0221 1.8577
C -1.8222 -3.2260 0.7999
C -2.4478 -1.8884 0.4199
C -1.4054 -0.9085 -0.1221
C -0.9091 -1.3376 -1.4834
C -0.2147 -0.5785 -2.3374
C 0.2240 0.8377 -2.1074
C -0.2812 1.7474 -3.2405
C -0.7200 3.1356 -2.7960
S 0.4494 4.0345 -1.7324
C 2.0728 3.2926 -2.1333
N 2.4059 2.0512 -1.4907
C 1.7656 0.8519 -1.9988
H 2.9430 -0.5348 2.8002
H 3.0051 -1.6470 1.6165
H 1.3789 -2.3676 3.2753
H -0.2824 -0.8707 4.0063
H 0.8938 0.3544 3.5446
H 0.3867 1.8299 1.8941
H -1.1385 1.6430 1.0023
H -2.0844 1.5683 3.1599
H 0.5777 -0.2138 0.3448
H 0.9579 -2.5406 0.6220
H -1.2157 -2.6214 2.7599
H -0.2874 -3.9738 2.1338
H -2.5903 -3.9053 1.1718
H -1.3829 -3.7028 -0.0807
H -2.9117 -1.4527 1.3071
H -3.2337 -2.0278 -0.3252
H -1.8804 0.0712 -0.2302
H -1.1444 -2.3508 -1.7907
H 0.0776 -1.0127 -3.2900
H -0.1893 1.1976 -1.1627
H -1.1438 1.2826 -3.7240
H 0.4872 1.8301 -4.0128
H -0.9450 3.7478 -3.6685
H -1.6314 3.0598 -2.2019
H 2.1716 3.1862 -3.2127
H 2.7732 4.0610 -1.8099
H 2.2524 2.1305 -0.4940
H 2.1725 0.6401 -2.9929
H 2.0786 0.0339 -1.3492

Rotational constants (GHz): 0.415, 0.189, 0.172

### O=NC(Cc1ccccc1)Cc1ccccc1, C15H15NO

32
C15H15NO
O -3.2158 -1.3251 -0.8328
N -3.1150 -0.3149 -0.1811
C -1.8385 -0.1904 0.5874
C -0.8932 -1.3660 0.4095
C 0.2952 -1.2846 1.3313
C 0.1260 -1.2894 2.7178
C 1.2198 -1.2053 3.5705
C 2.5072 -1.1193 3.0492
C 2.6893 -1.1261 1.6719
C 1.5902 -1.2081 0.8218
C -1.2512 1.1903 0.2576
C -0.6700 1.3030 -1.1275
C 0.7105 1.3736 -1.3110
C 1.2574 1.4691 -2.5867
C 0.4263 1.4963 -3.7001
C -0.9530 1.4368 -3.5290
C -1.4962 1.3436 -2.2528
H -2.1979 -0.1371 1.6210
H -1.4477 -2.2870 0.5953
H -0.5600 -1.4072 -0.6279
H -0.8696 -1.3687 3.1366
H 1.0683 -1.2118 4.6409
H 3.3587 -1.0544 3.7112
H 3.6858 -1.0684 1.2565
H 1.7365 -1.2131 -0.2503
H -0.4787 1.4055 0.9959
H -2.0450 1.9274 0.3902
H 1.3602 1.3566 -0.4457
H 2.3301 1.5263 -2.7090
H 0.8482 1.5713 -4.6923
H -1.6074 1.4676 -4.3887
H -2.5708 1.3094 -2.1298

Rotational constants (GHz): 0.722, 0.341, 0.256

### O=C[C@@H]1C=C[C@H](CCl)C=C1, C8H9ClO

19
C8H9ClO
O -1.9135 2.1183 -2.3317
C -1.4199 1.4693 -1.4460
C -0.2229 0.5446 -1.6180
C -0.6305 -0.8459 -1.2285
C -0.2007 -1.4517 -0.1215
C 0.7519 -0.8279 0.8565
C 0.0255 -0.6361 2.1872
Cl 1.1401 -0.1101 3.4806
C 1.3224 0.4601 0.3444
C 0.8963 1.0667 -0.7638
H -1.8144 1.5099 -0.4125
H 0.0461 0.5854 -2.6749
H -1.3178 -1.3580 -1.8899
H -0.5412 -2.4561 0.1015
H 1.5722 -1.5280 1.0464
H -0.4215 -1.5682 2.5228
H -0.7447 0.1260 2.0992
H 2.1235 0.9019 0.9225
H 1.3491 1.9998 -1.0744

Rotational constants (GHz): 2.440, 0.565, 0.533

### O=C[C@@H]1C=C[C@@H](CCl)C=C1, C8H9ClO

19
C8H9ClO
O -3.9242 0.0376 -0.3237
C -2.8047 -0.1158 0.0926
C -1.5424 0.2073 -0.6939
C -0.7366 -1.0488 -0.8437
C 0.4405 -1.2436 -0.2492
C 1.1363 -0.2162 0.5956
C 2.5539 -0.0278 0.0578
Cl 3.5431 0.9951 1.1369
C 0.3874 1.0815 0.6358
C -0.7898 1.2778 0.0416
H -2.6175 -0.5090 1.1089
H -1.8751 0.5698 -1.6685
H -1.1693 -1.8380 -1.4457
H 0.9535 -2.1883 -0.3886
H 1.2394 -0.6022 1.6157
H 2.5390 0.4551 -0.9157
H 3.0672 -0.9826 -0.0180
H 0.8642 1.8992 1.1605
H -1.2650 2.2488 0.1018

Rotational constants (GHz): 3.626, 0.499, 0.457